Heats of reaction, computed (isolated molecules, 298.15 K, from a machine-learned potential, ±3 kJ/mol)

reaction: type; reaction enthalpy (kJ/mol); Gibbs energy of reaction (kJ/mol)
- CSCC(O)=Cc1ccc(C#N)cc1Cl + Cl (hydrogen chloride) -> CSCC(O)=Cc1ccc(C#N)cc1 + ClCl (chlorine): reverse of the chlorination of the aromatic ring; 118; 115
- CSCC(O)(O)Cc1ccc(C#N)cc1 -> CSCC(O)=Cc1ccc(C#N)cc1 + O (water): reverse of the addition of water to the C=C bond; 55; 6